# Bonds broken and formed, computed (isolated molecules, 298.15 K, bond dissociation enthalpies in kJ/mol, from a machine-learned potential, ±2 kJ/mol)

CS(=O)(=O)C1CC(F)OC1=O + chloromethane, CCl → methane, C + CS(=O)(=O)C1(Cl)CC(F)OC1=O: ΔH 4.5 kJ/mol
  broken: H-C in CS(=O)(=O)C1CC(F)OC1=O 407.2, C-Cl in chloromethane, CCl 349.7
  formed: H-C in methane, C 438.0, C-Cl in CS(=O)(=O)C1(Cl)CC(F)OC1=O 314.4